Calculated reaction thermochemistry (gas phase, 298.15 K, from a machine-learned potential, ±0.03 eV)

| reaction | type | ΔH (eV) |
| --- | --- | --- |
| CN(C)CCCC#N + methane (C) = acetonitrile (CC#N) + CCCN(C)C | exchange of groups with methane | 0.149 |
| CC(=O)ON=CS(C)=O + methane (C) = ethane (CC) + CS(=O)C=NOC=O | exchange of groups with methane | 0.387 |